**Heats of reaction, computed (gas phase, 298.15 K, ±0.03 eV)**

reaction,reaction enthalpy (eV),Gibbs energy of reaction (eV)
COc1cc(Cl)c2ccccc2c1 + Cl (hydrogen chloride) = COc1ccc2ccccc2c1 + ClCl (chlorine),1.261,1.238
COc1ccc2c(Cl)cccc2c1 + Cl (hydrogen chloride) = COc1ccc2ccccc2c1 + ClCl (chlorine),1.278,1.255
COc1ccc2cccc([N+](=O)[O-])c2c1 + O (water) = COc1ccc2ccccc2c1 + O[N+](=O)[O-] (nitric acid),1.218,1.156
COc1cc([N+](=O)[O-])c2ccccc2c1 + O (water) = COc1ccc2ccccc2c1 + O[N+](=O)[O-] (nitric acid),1.146,1.089
ClCOc1ccc2ccccc2c1 + Cl (hydrogen chloride) = COc1ccc2ccccc2c1 + ClCl (chlorine),1.299,1.271
COc1cccc2ccc(Cl)cc12 + Br (hydrogen bromide) = COc1cccc2ccc(Br)cc12 + Cl (hydrogen chloride),-0.048,-0.048
COc1cccc2cc(Cl)c(Br)cc12 + Cl (hydrogen chloride) = COc1cccc2ccc(Br)cc12 + ClCl (chlorine),1.175,1.148
COc1cccc2cc([N+](=O)[O-])c(Br)cc12 + O (water) = COc1cccc2ccc(Br)cc12 + O[N+](=O)[O-] (nitric acid),1.020,0.957
ClCOc1cccc2ccc(Br)cc12 + Cl (hydrogen chloride) = COc1cccc2ccc(Br)cc12 + ClCl (chlorine),1.211,1.186
COc1cc(Cl)cc2ccc(Br)cc12 + Cl (hydrogen chloride) = COc1cccc2ccc(Br)cc12 + ClCl (chlorine),1.277,1.253
COc1cc([N+](=O)[O-])cc2ccc(Br)cc12 + O (water) = COc1cccc2ccc(Br)cc12 + O[N+](=O)[O-] (nitric acid),1.341,1.275